**Calculated conformers (isolated molecules, atoms numbered as in the SMILES, hydrogens last, from a machine-learned potential, ±0.4 kJ/mol)**

CSC(=O)Cc1ccccc1

conformer: shape | ΔE (kJ/mol)
1: C1-S2-C3-O4 -2°; S2-C3-C5-C6 -100°; C3-C5-C6-C7 105° | 0.0
2: C1-S2-C3-O4 2°; S2-C3-C5-C6 97°; C3-C5-C6-C7 71° | 0.0
3: C1-S2-C3-O4 -2°; S2-C3-C5-C6 -95°; C3-C5-C6-C7 114° | 0.1
4: C1-S2-C3-O4 2°; S2-C3-C5-C6 -62°; C3-C5-C6-C7 -70° | 2.2

CSC(=O)Cc1cccs1

1: C1-S2-C3-O4 2°; S2-C3-C5-C6 103°; C3-C5-C6-C7 -108° | 0.0
2: C1-S2-C3-O4 2°; S2-C3-C5-C6 107°; C3-C5-C6-C7 78° | 0.8
3: C1-S2-C3-O4 -2°; S2-C3-C5-C6 -104°; C3-C5-C6-C7 -94° | 0.8

CSC(=O)Cc1ccncc1

1: C1-S2-C3-O4 -2°; S2-C3-C5-C6 -102°; C3-C5-C6-C7 112° | 0.0
2: C1-S2-C3-O4 2°; S2-C3-C5-C6 101°; C3-C5-C6-C7 70° | 0.1
3: C1-S2-C3-O4 -2°; S2-C3-C5-C6 -103°; C3-C5-C6-C7 -67° | 0.8
4: C1-S2-C3-O4 1°; S2-C3-C5-C6 -16°; C3-C5-C6-C7 93° | 2.0

CSCC(=O)SC

1: C1-S2-C3-C4 69°; S2-C3-C4-O5 -85°; C3-C4-S6-C7 -177° | 0.0
2: C1-S2-C3-C4 -70°; S2-C3-C4-O5 82°; C3-C4-S6-C7 177° | 0.1
3: C1-S2-C3-C4 71°; S2-C3-C4-O5 71°; C3-C4-S6-C7 178° | 5.2
4: C1-S2-C3-C4 -178°; S2-C3-C4-O5 88°; C3-C4-S6-C7 178° | 12.1